Relaxed molecules, computed positions (Å). Atoms in no particular order

atom,x (Å),y (Å),z (Å)
C1,-0.617,0.745,0.296
H2,-1.397,-2.481,1.879
C3,-1.571,-1.468,1.524
H4,2.775,-0.207,-0.430
B5,0.349,1.419,-0.739
H6,3.000,1.769,-1.761
S7,-0.032,-0.871,0.828
H8,-1.591,0.602,-0.187
H9,-0.029,2.467,-1.170
H10,-1.864,-0.825,2.353
Si11,2.090,0.655,-1.412
H12,-2.327,-1.467,0.740
O13,0.185,-1.627,-0.434
H14,1.809,-0.105,-2.648
H15,-0.781,1.394,1.163

SMILES: C[S@@](=O)CB[SiH3]

atom,x (Å),y (Å),z (Å)
H1,2.084,-1.528,1.145
C2,-0.472,3.537,-0.482
H3,0.518,5.372,-0.098
H4,-2.305,1.684,-0.259
C5,-0.082,-0.395,-0.001
H6,1.598,4.017,-0.498
O7,-1.443,4.003,-1.019
O8,-0.307,2.214,-0.279
C9,1.343,-2.248,0.822
C10,0.699,4.313,0.039
C11,0.165,-1.831,0.214
H12,2.466,-3.957,1.485
H13,0.852,4.090,1.092
C14,-0.443,-4.137,0.059
N15,-1.153,0.007,-0.554
N16,0.689,-4.551,0.644
C17,-1.384,1.397,-0.764
H18,0.695,0.289,0.337
H19,-1.133,-4.917,-0.234
C20,1.557,-3.609,1.014
H21,-1.513,1.575,-1.831
C22,-0.751,-2.807,-0.177
H23,-1.676,-2.520,-0.654

SMILES: CC(=O)OC/N=C/c1ccncc1

atom,x (Å),y (Å),z (Å)
H1,-0.953,3.395,1.330
H2,-1.167,-1.498,-0.489
Si3,1.480,-2.380,-1.351
H4,1.461,0.318,0.852
O5,0.549,0.162,-1.757
C6,-0.489,-0.868,0.084
H7,-2.054,2.510,2.375
C8,0.832,-0.721,-0.670
C9,-1.602,2.525,1.386
H10,-0.288,-1.350,1.039
O11,1.859,-0.212,0.136
H12,2.702,-2.087,-2.121
H13,0.461,-2.976,-2.239
H14,-1.882,0.670,-0.333
H15,1.776,-3.317,-0.250
N16,-1.182,0.385,0.325
H17,1.399,0.444,-2.105
H18,-2.385,2.603,0.637
C19,-0.759,1.289,1.233
O20,0.245,1.108,1.918

SMILES: CC(=O)NCC(O)(O)[SiH3]

atom,x (Å),y (Å),z (Å)
H1,1.005,2.915,1.510
C2,0.578,2.126,0.868
H3,-1.686,-1.053,-2.466
C4,-0.671,-1.669,-0.991
C5,0.887,0.760,1.298
O6,-0.087,2.437,-0.102
C7,-0.339,-0.463,-0.502
C8,0.473,-0.371,0.681
H9,-0.670,0.448,-0.981
O10,-1.421,-1.897,-2.088
H11,-0.351,-2.592,-0.529
H12,1.499,0.676,2.186
H13,0.782,-1.315,1.118

SMILES: O=C/C=C\C=C\O

atom,x (Å),y (Å),z (Å)
H1,-0.870,-1.459,1.144
C2,0.064,0.775,-0.127
H3,0.093,0.041,-2.636
C4,1.698,-0.250,1.527
H5,0.865,1.723,1.600
C6,-0.637,-0.507,-2.052
C7,0.555,0.716,1.327
H8,1.857,1.016,-0.754
N9,-2.168,2.202,-0.162
C10,-1.217,-1.279,0.129
H11,-1.619,-0.034,-2.175
H12,2.019,-0.257,2.567
N13,-0.223,-0.550,-0.650
O14,1.004,1.424,-0.941
C15,-1.159,1.636,-0.166
F16,2.799,0.152,0.763
H17,-0.258,0.436,1.995
H18,-1.375,-2.245,-0.343
H19,1.445,-1.256,1.204
H20,-2.183,-0.757,0.173
H21,-0.694,-1.528,-2.422

SMILES: CN(C)[C@@](O)(C#N)CCF

atom,x (Å),y (Å),z (Å)
C1,-0.278,-0.006,-0.344
O2,1.591,-1.217,0.461
H3,3.171,-2.274,1.122
C4,-0.831,-1.166,-0.733
H5,-2.482,2.653,-0.636
C6,-0.882,1.316,-0.486
C7,-2.189,1.618,-0.544
H8,3.601,-0.702,0.390
C9,1.088,0.009,0.260
H10,-0.189,2.145,-0.497
H11,-4.464,1.401,-0.278
H12,-0.312,-2.098,-0.575
H13,2.890,-0.750,2.011
C14,2.902,-1.228,1.034
O15,1.689,1.020,0.535
H16,-1.785,-1.200,-1.237
S17,-3.519,0.479,-0.480

SMILES: C=C(/C=C\S)C(=O)OC